Enthalpies of isomers (computed, gas phase, 298.15 K)

**C10H15FN4OS (±0.03 eV)**

{"isomer": "NC[C@H](Cc1nncnc1F)C[C@@H]1CSCO1", "relative_enthalpy_ev": 0.000}
{"isomer": "C[C@]1(CSc2ccn[nH]2)NC[C@H](F)[C@@H]1/C=N/O", "relative_enthalpy_ev": 0.707}
{"isomer": "COC[C@]1(NN)C[C@H]2C[C@H](F)c3snnc3[C@H]21", "relative_enthalpy_ev": 1.265}

**C8H19N3O (±0.02 eV)**

{"isomer": "CC(C)(C)CNC(=O)NCCN", "relative_enthalpy_ev": 0.000}
{"isomer": "CC(C)(C)CNC(=O)[C@H](N)CN", "relative_enthalpy_ev": 0.074}
{"isomer": "CC(C)(C)[C@H](N)C(=O)NCCN", "relative_enthalpy_ev": 0.277}
{"isomer": "CC(C)CNC(=O)NCN(C)C", "relative_enthalpy_ev": 0.422}
{"isomer": "CC(C)CNC(=O)[C@H](N)N(C)C", "relative_enthalpy_ev": 0.633}
{"isomer": "CC(C)[C@H](N)C(=O)NCN(C)C", "relative_enthalpy_ev": 0.691}
{"isomer": "CC(=O)N[C@H](CCN)CN(C)C", "relative_enthalpy_ev": 0.879}
{"isomer": "CCNC(=O)[C@H](CCN)N(C)C", "relative_enthalpy_ev": 0.950}
{"isomer": "CCO[C@]1(NN)CCC[C@@H](N)C1", "relative_enthalpy_ev": 1.727}
{"isomer": "CN(C)CC(=O)N(C)CN(C)C", "relative_enthalpy_ev": 1.737}
{"isomer": "CO[C@H]1C[C@H](N(C)C)N(CN)C1", "relative_enthalpy_ev": 2.190}
{"isomer": "CN(C)[C@H]1CN(N(C)C)CCO1", "relative_enthalpy_ev": 3.108}

**C11H18N4O (±0.011 eV)**

{"isomer": "O[C@H](n1nccn1)[C@@]12CCC[C@@H]1CNCC2", "relative_enthalpy_ev": 0.000}
{"isomer": "O[C@H](n1nccn1)[C@]12CCC[C@H]1CNCC2", "relative_enthalpy_ev": 0.020}
{"isomer": "O[C@H](n1nccn1)[C@@]12CCC[C@H]1CNCC2", "relative_enthalpy_ev": 0.190}
{"isomer": "O[C@H](n1nccn1)[C@]12CCC[C@@H]1CNCC2", "relative_enthalpy_ev": 0.253}

**C8H6F2N4O2S (±0.03 eV)**

{"isomer": "NS(=O)(=O)c1ncnc2nc(C(F)F)ccc12", "relative_enthalpy_ev": 0.000}
{"isomer": "NC(=O)Nc1sc(Cc2nc(F)no2)cc1F", "relative_enthalpy_ev": 0.696}